# Computed reaction thermochemistry (isolated molecules, 298.15 K, ±4 kJ/mol)

reaction: heat of reaction (kJ/mol)
CC(C)(C)C(Br)NC(=O)c1ccccc1 + chlorine, ClCl ⇌ CC(C)(C)C(Cl)(Br)NC(=O)c1ccccc1 + hydrogen chloride, Cl: -81.9
CC(C)(C)C(Br)NC(=O)c1ccccc1 + chlorine, ClCl ⇌ CC(C)(C)C(Br)NC(=O)c1ccc(Cl)cc1 + hydrogen chloride, Cl: -121.0
CC(C)(C)C(C=O)NC(=O)c1ccccc1 + methylamine, CN ⇌ CN=CC(NC(=O)c1ccccc1)C(C)(C)C + water, O: -26.2
CC(C)(C)C(C=O)NC(=O)c1ccccc1 + hydroxylamine, NO ⇌ CC(C)(C)C(C=NO)NC(=O)c1ccccc1 + water, O: -52.4
CC(C)(C)C(Cl)NC(=O)c1ccccc1 + nitric acid, O[N+](=O)[O-] ⇌ CC(C)(C)C(Cl)NC(=O)c1cccc([N+](=O)[O-])c1 + water, O: -124.6
CC(C)(C)C(Cl)NC(=O)c1ccccc1 + chlorine, ClCl ⇌ CC(C)(C)C(Cl)(Cl)NC(=O)c1ccccc1 + hydrogen chloride, Cl: -84.4
CC(C)(C)C(NC(=O)c1ccccc1)C(=O)O + nitric acid, O[N+](=O)[O-] ⇌ CC(C)(C)C(NC(=O)c1cccc([N+](=O)[O-])c1)C(=O)O + water, O: -123.9
CC(C)(C)C(NC(=O)c1ccccc1)C(=O)O + chlorine, ClCl ⇌ CC(C)(C)C(Cl)(NC(=O)c1ccccc1)C(=O)O + hydrogen chloride, Cl: -95.5